Bonds broken and formed, calculated (isolated molecules, 298.15 K, bond dissociation enthalpies in kJ/mol, machine-learned potential, ±2 kJ/mol):

CS(=O)(=O)c1ccc(F)cn1 + ClCl -> Cl + O=S(=O)(CCl)c1ccc(F)cn1; broken H-C in CS(=O)(=O)c1ccc(F)cn1 438.5, Cl-Cl in ClCl 242.0; formed H-Cl in Cl 431.1, C-Cl in O=S(=O)(CCl)c1ccc(F)cn1 346.5; ΔH 680.5 - 777.6 = -97.1 kJ/mol

O=CBr + Cl -> O=CCl + Br; broken C-Br in O=CBr 283.1, Cl-H in Cl 431.1; formed C-Cl in O=CCl 347.1, Br-H in Br 364.7; ΔH 714.2 - 711.8 = 2.4 kJ/mol